Enthalpies of isomers (calculated, isolated molecules, 298.15 K)

C15H22BrF2N5O (±1.4 kJ/mol)

isomer: relative enthalpy (kJ/mol)
CN([C@@H](N)Br)[C@@]1(F)C[C@](C)(F)CC[C@]1(CO)/N=N/c1ccncc1: 0
CN([C@@H](N)Br)[C@@]1(F)C[C@@](C)(F)CC[C@@]1(CO)/N=N/c1ccncc1: 2
CN([C@@H](N)Br)[C@@]1(F)C[C@@](C)(F)CC[C@]1(CO)/N=N/c1ccncc1: 12

C4H8O2 (±0.7 kJ/mol)

CO/C=C/OC: 0
CO/C=C\OC: 5

C8H9F3S (±0.9 kJ/mol)

CS/C=C/C=C/C=C/C(F)(F)F: 0
CS/C=C/C=C\C=C\C(F)(F)F: 7
CS/C=C/C=C/C=C\C(F)(F)F: 11
CS/C=C/C=C\C=C/C(F)(F)F: 16

C5H12ClNOSi (±0.8 kJ/mol)

CO/C(CCCl)=N/C[SiH3]: 0
CO/C(CCCl)=N\C[SiH3]: 12

CH4BBr (±0.7 kJ/mol)

CBBr: 0
BCBr: 153

C19H21N3O2 (±4 kJ/mol)

CC(=O)c1cccc(C(=O)/C=C(/CN)[C@@H]2CCc3nc[nH]c3C2)c1: 0
CC(=O)Nc1cnncc1CC(=O)[C@@H]1CCCc2ccccc2C1: 4
CC(=O)N(C(=O)Nc1ccc2ccccc2c1)[C@@H]1[C@H]2C[C@@H](CN)[C@H]21: 26
Cc1cc2ccc(N(O)CO)cc2c(NCc2cccnc2)c1C: 122
CC(C)(C)c1ccnc2c1CC[C@@H](Oc1cccc3onnc13)C2: 136
C=C[C@]1(N)C[C@@H](Oc2cccc3cccc(NC(=O)N4CC4)c23)C1: 165
C[C@@H]([C@@H]1CCOCOC1)[C@H](C#N)/N=N/c1ccc2ccccc2c1: 174
C#Cc1c(C=C)ncc(C#C[C@@H]2CO[C@H]3NNC[C@H]3C2)c1CCO: 484

C3H8FNO4S2 (±2 kJ/mol)

CS(=O)(=O)CS(=O)(=O)NCF: 0
CS(=O)(=O)CNS(=O)(=O)CF: 38

C7H12N2 (±0.8 kJ/mol)

C/C(=C\CC#N)N(C)C: 0
C/C(=C/CC#N)N(C)C: 6